## Electron affinities of radicals (calculated, isolated molecules, 298.15 K, ±1.9 kJ/mol)

radical            anion               electron affinity (kJ/mol)
[NH]C1CCCNC1       [NH-]C1CCCNC1       98.5
NC1CCC[N]C1        NC1CCC[N-]C1        90.1
[C]#CC(N)(C#N)CO   [C-]#CC(N)(C#N)CO   382.8
C#CC([NH])(C#N)CO  C#CC([NH-])(C#N)CO  242.9
C#CC(N)(C#N)C[O]   C#CC(N)(C#N)C[O-]   282.9
C=CC1CC1[S]        C=CC1CC1[S-]        199.0